## Geometry (computed, gas phase, Å, at the energy minimum)

### O=C(O)C/C=C\C(F)(F)F, C5H5F3O2

15
C5H5F3O2
H 2.781 2.519 -0.945
C -2.066 -0.991 -0.153
C 1.821 1.093 -0.219
H 0.160 1.339 1.040
H -0.767 -2.534 0.681
F -3.042 -1.882 0.036
C -0.771 -1.492 0.402
F -2.460 0.158 0.417
C 0.314 -0.734 0.538
F -1.997 -0.755 -1.473
H -0.263 1.004 -0.616
O 2.801 0.409 -0.091
O 1.857 2.337 -0.733
C 0.419 0.715 0.180
H 1.213 -1.185 0.937

Rotational constants (GHz): 3.151, 0.610, 0.570

### O=C(O)C/C=C/CCCO, C7H12O3

22
C7H12O3
O 1.356 -1.767 -0.939
H -0.642 1.229 3.106
C 0.906 -1.423 -2.005
C 0.297 0.779 -1.090
H 0.733 0.332 -3.164
H 1.371 -3.037 -2.816
H -1.275 2.598 1.083
C -0.935 0.765 2.163
H -0.790 -0.312 -2.589
C -0.614 1.732 1.015
H -0.429 -1.180 2.919
H 1.386 -0.799 0.997
O 0.943 -2.215 -3.090
O 1.159 -0.433 1.858
H -1.733 0.696 -0.597
C -0.748 1.058 -0.313
C -0.243 -0.583 2.024
H -2.012 0.586 2.215
H -0.660 -1.128 1.175
C 0.239 -0.101 -2.293
H 1.281 1.116 -0.783
H 0.410 2.086 1.126

Rotational constants (GHz): 2.296, 0.754, 0.618